Acidities, computed (gas phase, 298.15 K, from a machine-learned potential, ±0.5 kcal/mol):

C#Cc1cc(C=C)on1

ion formed,atom,deprotonation enthalpy (kcal/mol)
[C-]#Cc1cc(C=C)on1,C,364.5

C#Cc1cc(C=O)on1

ion formed,atom,deprotonation enthalpy (kcal/mol)
[C-]#Cc1cc(C=O)on1,C,358.8